## Calculated electron affinities of radicals (isolated molecules, 298.15 K, ±0.5 kcal/mol)

| radical | anion | electron affinity (kcal/mol) |
| --- | --- | --- |
| CC(C)c1ccc([O])cn1 | CC(C)c1ccc([O-])cn1 | 56.8 |
| CN(c1cc(C#N)n(C)n1)c1cncnc1C[N]C1CCCC1 | CN(c1cc(C#N)n(C)n1)c1cncnc1C[N-]C1CCCC1 | 39.2 |
| [O]CC1COC(=O)C1C1CC1 | O=C1OCC(C[O-])C1C1CC1 | 60.6 |
| O=C1OCC(CO)[C]1C1CC1 | O=C1OCC(CO)[C-]1C1CC1 | 41.2 |
| N#C[CH]OC(=O)c1cccc(-c2ccccc2)c1 | N#C[CH-]OC(=O)c1cccc(-c2ccccc2)c1 | 43.6 |